# Conformers (computed, gas phase, atoms numbered as in the SMILES, hydrogens last, machine-learned potential, ±0.4 kJ/mol)

## C1CO[C@@H]2CNCC[C@H]2C1

| conformer | shape | ΔE (kJ/mol) |
| --- | --- | --- |
| 1 | C5 on C4 equatorial; C8 on C9 equatorial; O3 on C4 equatorial; C10 on C9 equatorial | 0.0 |
| 2 | differs in other angles | 25.4 |
| 3 | differs in other angles | 27.5 |
| 4 | differs in other angles | 27.9 |

## N#Cc1ccc(NC(=O)NC(F)F)cc1

| conformer | shape | ΔE (kJ/mol) |
| --- | --- | --- |
| 1 | C5-C6-N7-C8 173°; C6-N7-C8-O9 -2°; N7-C8-N10-C11 -172°; C8-N10-C11-F12 95° | 0.0 |
| 2 | C5-C6-N7-C8 179°; C6-N7-C8-O9 0°; N7-C8-N10-C11 173°; C8-N10-C11-F12 135° | 0.1 |
| 3 | C5-C6-N7-C8 -4°; C6-N7-C8-O9 -3°; N7-C8-N10-C11 -27°; C8-N10-C11-F12 67° | 0.7 |
| 4 | C5-C6-N7-C8 46°; C6-N7-C8-O9 -178°; N7-C8-N10-C11 173°; C8-N10-C11-F12 146° | 4.5 |
| 5 | C5-C6-N7-C8 -166°; C6-N7-C8-O9 1°; N7-C8-N10-C11 30°; C8-N10-C11-F12 164° | 5.8 |

## CS(=O)(=O)[C@@H](C#N)CC#N

| conformer | shape | ΔE (kJ/mol) |
| --- | --- | --- |
| 1 | C1-S2-C5-C6 -46°; S2-C5-C8-C9 -70° | 0.0 |
| 2 | C1-S2-C5-C6 52°; S2-C5-C8-C9 172° | 1.2 |
| 3 | C1-S2-C5-C6 -50°; S2-C5-C8-C9 170° | 5.7 |
| 4 | C1-S2-C5-C6 53°; S2-C5-C8-C9 80° | 9.4 |
| 5 | C1-S2-C5-C6 -46°; S2-C5-C8-C9 77° | 14.2 |

## CC(C)CC(=O)C(=O)CC(N)=O

| conformer | shape | ΔE (kJ/mol) |
| --- | --- | --- |
| 1 | C1-C2-C4-C5 66°; C2-C4-C5-O6 -103°; C4-C5-C7-O8 22°; C5-C7-C9-C10 60°; C7-C9-C10-N11 -158° | 0.0 |
| 2 | C1-C2-C4-C5 167°; C2-C4-C5-O6 -9°; C4-C5-C7-O8 -31°; C5-C7-C9-C10 -59°; C7-C9-C10-N11 165° | 1.7 |
| 3 | C1-C2-C4-C5 169°; C2-C4-C5-O6 -15°; C4-C5-C7-O8 30°; C5-C7-C9-C10 58°; C7-C9-C10-N11 -167° | 1.9 |
| 4 | C1-C2-C4-C5 71°; C2-C4-C5-O6 11°; C4-C5-C7-O8 11°; C5-C7-C9-C10 163°; C7-C9-C10-N11 29°; hydrogen bond N11-H···O8 2.00 Å | 3.7 |
| 5 | C1-C2-C4-C5 -58°; C2-C4-C5-O6 95°; C4-C5-C7-O8 -19°; C5-C7-C9-C10 -54°; C7-C9-C10-N11 146° | 4.0 |

## CC(C)(C#C[C@@]12OCO[C@@H]1CC[C@H](C(F)(F)F)O2)C=O

| conformer | shape | ΔE (kJ/mol) |
| --- | --- | --- |
| 1 | C12-C13-C14-F15 -60°; C1-C2-C19-O20 119°; C5 on C6 axial; O7 on C6 equatorial; O9 on C10 axial; C14 on C13 equatorial | 0.0 |
| 2 | C12-C13-C14-F15 -60°; C1-C2-C19-O20 -116°; C5 on C6 axial; O7 on C6 equatorial; O9 on C10 axial; C14 on C13 equatorial | 0.3 |
| 3 | C12-C13-C14-F15 -56°; C1-C2-C19-O20 122° | 13.6 |
| 4 | C12-C13-C14-F15 -177°; C1-C2-C19-O20 -8° | 14.9 |
| 5 | C12-C13-C14-F15 70°; C1-C2-C19-O20 8°; C5 on C6 equatorial; O7 on C6 axial; O9 on C10 equatorial; C14 on C13 axial | 28.1 |

## CC(C)(C#C[C@@]12OCO[C@H]1CC[C@H](C(F)(F)F)O2)C=O

| conformer | shape | ΔE (kJ/mol) |
| --- | --- | --- |
| 1 | C12-C13-C14-F15 177°; C1-C2-C19-O20 121°; C5 on C6 axial; O7 on C6 equatorial; O9 on C10 equatorial; C14 on C13 equatorial | 0.0 |
| 2 | C12-C13-C14-F15 -61°; C1-C2-C19-O20 -117°; C5 on C6 axial; O7 on C6 equatorial; O9 on C10 equatorial; C14 on C13 equatorial | 0.2 |
| 3 | C12-C13-C14-F15 -61°; C1-C2-C19-O20 -8°; C5 on C6 axial; O7 on C6 equatorial; O9 on C10 equatorial; C14 on C13 equatorial | 1.7 |
| 4 | C12-C13-C14-F15 178°; C1-C2-C19-O20 114°; C5 on C6 axial; O7 on C6 equatorial; O9 on C10 equatorial; C14 on C13 equatorial | 3.4 |
| 5 | C12-C13-C14-F15 178°; C1-C2-C19-O20 120°; C5 on C6 axial; O7 on C6 equatorial; O9 on C10 equatorial; C14 on C13 equatorial | 6.7 |